Computed conformers (isolated molecules, atoms numbered as in the SMILES, hydrogens last, machine-learned potential, ±0.1 kcal/mol):

**CC(=O)C[C@@H](O)C(=O)CC(F)(F)F**

conformer: shape | relative energy (kcal/mol)
1: C1-C2-C4-C5 -160°; C2-C4-C5-O6 -65°; C4-C5-O6-H20 53°; C4-C5-C7-O8 26°; C5-C7-C9-C10 -167°; hydrogen bond O6-H···O3 2.01 Å | 0.00
2: C1-C2-C4-C5 -157°; C2-C4-C5-O6 -63°; C4-C5-O6-H20 51°; C4-C5-C7-O8 15°; C5-C7-C9-C10 -77°; hydrogen bond O6-H···O3 1.97 Å | 0.21
3: C1-C2-C4-C5 134°; C2-C4-C5-O6 -67°; C4-C5-O6-H20 134°; C4-C5-C7-O8 -131°; C5-C7-C9-C10 59°; hydrogen bond O6-H···O8 1.97 Å | 0.25
4: C1-C2-C4-C5 171°; C2-C4-C5-O6 63°; C4-C5-O6-H20 -63°; C4-C5-C7-O8 38°; C5-C7-C9-C10 -176°; hydrogen bond O6-H···O3 2.06 Å | 0.42
5: C1-C2-C4-C5 -157°; C2-C4-C5-O6 -65°; C4-C5-O6-H20 56°; C4-C5-C7-O8 19°; C5-C7-C9-C10 110°; hydrogen bond O6-H···O3 2.02 Å | 0.96

**Nc1cccc(C=O)n1**

1: H10-N1-C2-C3 28°; C5-C6-C7-O8 -1° | 0.00
2: H10-N1-C2-C3 -27°; C5-C6-C7-O8 179° | 3.35

**COc1ccc([C@@H](C#N)CC(N)=O)cc1**

1: C1-O2-C3-C4 -1°; C5-C6-C7-C8 145°; C6-C7-C10-C11 68°; C7-C10-C11-N12 -141°; C10-C11-N12-H24 179° | 0.00
2: C1-O2-C3-C4 -179°; C5-C6-C7-C8 148°; C6-C7-C10-C11 68°; C7-C10-C11-N12 -138°; C10-C11-N12-H24 9° | 0.06
3: C1-O2-C3-C4 180°; C5-C6-C7-C8 157°; C6-C7-C10-C11 168°; C7-C10-C11-N12 95°; C10-C11-N12-H24 -169° | 1.02
4: C1-O2-C3-C4 0°; C5-C6-C7-C8 152°; C6-C7-C10-C11 169°; C7-C10-C11-N12 98°; C10-C11-N12-H24 -17° | 1.13

**C=Cc1cc(O[C@@H]2CCN(C)C2)ccc1C(F)(F)F**

1: C1-C2-C3-C4 29°; C4-C5-O6-C7 2°; C5-O6-C7-C8 -176°; C14-C15-C16-F17 -3° | 0.00
2: C1-C2-C3-C4 31°; C4-C5-O6-C7 178°; C5-O6-C7-C8 -174°; C14-C15-C16-F17 -4° | 0.10
3: C1-C2-C3-C4 30°; C4-C5-O6-C7 0°; C5-O6-C7-C8 -171°; C14-C15-C16-F17 -3° | 0.14
4: C1-C2-C3-C4 30°; C4-C5-O6-C7 0°; C5-O6-C7-C8 -72°; C14-C15-C16-F17 -2° | 0.16
5: C1-C2-C3-C4 31°; C4-C5-O6-C7 -179°; C5-O6-C7-C8 -74°; C14-C15-C16-F17 116° | 0.27

**CO[C@@H]([C@@H](CCO)[C@@H]1[C@H](S(C)(=O)=O)[C@@]1(O)B(O)O)[Si](C)(C)C**

1: C1-O2-C3-C4 121°; O2-C3-C4-C5 180°; C3-C4-C5-C6 -106°; C4-C5-C6-O7 169°; C5-C6-O7-H32 164°; hydrogen bond O15-H···O2 1.86 Å; hydrogen bond O17-H···O15 2.25 Å | 0.00
2: C1-O2-C3-C4 80°; O2-C3-C4-C5 75°; C3-C4-C5-C6 -67°; C4-C5-C6-O7 -176°; C5-C6-O7-H32 -72°; hydrogen bond O15-H···O13 1.83 Å; hydrogen bond O17-H···O15 2.20 Å | 0.53
3: C1-O2-C3-C4 106°; O2-C3-C4-C5 -159°; C3-C4-C5-C6 -167°; C4-C5-C6-O7 -77°; C5-C6-O7-H32 126°; hydrogen bond O7-H···O12 2.04 Å; hydrogen bond O15-H···O2 1.92 Å | 3.41
4: C1-O2-C3-C4 82°; O2-C3-C4-C5 63°; C3-C4-C5-C6 92°; C4-C5-C6-O7 79°; C5-C6-O7-H32 179°; hydrogen bond O15-H···O12 2.27 Å | 3.63
5: C1-O2-C3-C4 123°; O2-C3-C4-C5 -174°; C3-C4-C5-C6 176°; C4-C5-C6-O7 -75°; C5-C6-O7-H32 -72° | 12.49

**CO[C@@H]([C@@H](CCO)[C@@H]1[C@H](S(C)(=O)=O)[C@]1(O)B(O)O)[Si](C)(C)C**

1: C1-O2-C3-C4 78°; O2-C3-C4-C5 67°; C3-C4-C5-C6 -167°; C4-C5-C6-O7 177°; C5-C6-O7-H32 178°; hydrogen bond O15-H···O18 2.09 Å; hydrogen bond O17-H···O12 1.75 Å | 0.00
2: C1-O2-C3-C4 82°; O2-C3-C4-C5 72°; C3-C4-C5-C6 -69°; C4-C5-C6-O7 -172°; C5-C6-O7-H32 -77°; hydrogen bond O15-H···O17 2.07 Å; hydrogen bond O18-H···O13 1.76 Å | 0.88
3: C1-O2-C3-C4 82°; O2-C3-C4-C5 52°; C3-C4-C5-C6 -98°; C4-C5-C6-O7 -70°; C5-C6-O7-H32 59°; hydrogen bond O7-H···O12 2.13 Å | 7.48
4: C1-O2-C3-C4 84°; O2-C3-C4-C5 59°; C3-C4-C5-C6 -167°; C4-C5-C6-O7 177°; C5-C6-O7-H32 61° | 11.58